Conformers (calculated, isolated molecules, atoms numbered as in the SMILES, hydrogens last, machine-learned potential, ±0.1 kcal/mol):

CCCC(=O)[C@@H](O)F:

conformer: shape | relative energy (kcal/mol)
1: C1-C2-C3-C4 -179°; C2-C3-C4-O5 -3°; C3-C4-C6-O7 173°; C4-C6-O7-H17 19°; hydrogen bond O7-H···O5 2.04 Å | 0.00
2: C1-C2-C3-C4 -71°; C2-C3-C4-O5 -12°; C3-C4-C6-O7 170°; C4-C6-O7-H17 20°; hydrogen bond O7-H···O5 2.04 Å | 0.00
3: C1-C2-C3-C4 71°; C2-C3-C4-O5 9°; C3-C4-C6-O7 175°; C4-C6-O7-H17 19°; hydrogen bond O7-H···O5 2.04 Å | 0.13
4: C1-C2-C3-C4 64°; C2-C3-C4-O5 65°; C3-C4-C6-O7 174°; C4-C6-O7-H17 18°; hydrogen bond O7-H···O5 2.04 Å | 1.07

C#CC[C@@H](CN)CC(=O)O:

1: C2-C3-C4-C5 53°; C3-C4-C5-N6 59°; C4-C5-N6-H17 163°; C3-C4-C7-C8 -40°; C4-C7-C8-O9 126°; hydrogen bond O10-H···N6 1.74 Å | 0.00
2: C2-C3-C4-C5 178°; C3-C4-C5-N6 68°; C4-C5-N6-H17 -160°; C3-C4-C7-C8 -175°; C4-C7-C8-O9 95° | 0.02
3: C2-C3-C4-C5 58°; C3-C4-C5-N6 167°; C4-C5-N6-H17 59°; C3-C4-C7-C8 -70°; C4-C7-C8-O9 101°; hydrogen bond O10-H···N6 1.86 Å | 0.09
4: C2-C3-C4-C5 166°; C3-C4-C5-N6 170°; C4-C5-N6-H17 59°; C3-C4-C7-C8 -71°; C4-C7-C8-O9 100°; hydrogen bond O10-H···N6 1.87 Å | 0.50
5: C2-C3-C4-C5 -70°; C3-C4-C5-N6 77°; C4-C5-N6-H17 -65°; C3-C4-C7-C8 67°; C4-C7-C8-O9 7° | 1.09

C=C/C=C/C(=O)c1ccc(N)cc1:

1: C1-C2-C3-C4 -179°; C3-C4-C5-O6 9°; C4-C5-C7-C8 11°; C9-C10-N11-H21 24° | 0.00
2: C1-C2-C3-C4 179°; C3-C4-C5-O6 150°; C4-C5-C7-C8 153°; C9-C10-N11-H21 158° | 1.03
3: C1-C2-C3-C4 32°; C3-C4-C5-O6 9°; C4-C5-C7-C8 11°; C9-C10-N11-H21 158° | 3.04
4: C1-C2-C3-C4 -31°; C3-C4-C5-O6 150°; C4-C5-C7-C8 153°; C9-C10-N11-H21 158° | 4.18
5: C1-C2-C3-C4 29°; C3-C4-C5-O6 147°; C4-C5-C7-C8 154°; C9-C10-N11-H21 -158° | 4.22

O=C(Nc1ccccc1)c1ccc2ncccc2c1:

1: O1-C2-N3-C4 0°; C2-N3-C4-C5 168°; O1-C2-C10-C11 154° | 0.00
2: O1-C2-N3-C4 1°; C2-N3-C4-C5 -168°; O1-C2-C10-C11 28° | 0.07
3: O1-C2-N3-C4 158°; C2-N3-C4-C5 147°; O1-C2-C10-C11 -36° | 2.80
4: O1-C2-N3-C4 159°; C2-N3-C4-C5 -34°; O1-C2-C10-C11 142° | 2.84

O=S(=O)(Nc1ccoc1)[C@@]12CCCS[C@@H]1C2:

1: O1-S2-N4-C5 59°; S2-N4-C5-C6 -58°; O1-S2-C10-C11 -179° | 0.00
2: O1-S2-N4-C5 -173°; S2-N4-C5-C6 120°; O1-S2-C10-C11 48° | 0.30
3: O1-S2-N4-C5 175°; S2-N4-C5-C6 -116°; O1-S2-C10-C11 -51° | 0.80
4: O1-S2-N4-C5 177°; S2-N4-C5-C6 -115°; O1-S2-C10-C11 167° | 0.81

C[S@@](=O)C[C@@H](Br)C(=O)O:

1: C1-S2-C4-C5 -175°; S2-C4-C5-Br6 170°; C4-C5-C7-O8 -21°; C5-C7-O9-H16 179° | 0.00
2: C1-S2-C4-C5 -166°; S2-C4-C5-Br6 -39°; C4-C5-C7-O8 126°; C5-C7-O9-H16 2°; hydrogen bond O9-H···O3 1.66 Å | 0.41
3: C1-S2-C4-C5 -73°; S2-C4-C5-Br6 138°; C4-C5-C7-O8 -113°; C5-C7-O9-H16 1°; hydrogen bond O9-H···O3 1.71 Å | 0.81
4: C1-S2-C4-C5 -176°; S2-C4-C5-Br6 173°; C4-C5-C7-O8 142°; C5-C7-O9-H16 -179° | 1.46
5: C1-S2-C4-C5 -72°; S2-C4-C5-Br6 99°; C4-C5-C7-O8 -14°; C5-C7-O9-H16 179° | 1.47